## Computed geometry (isolated molecules, Å, at the energy minimum)

20
C10H8O2
O -1.473 -1.097 0.584
O -3.008 -2.322 1.754
C -1.088 -1.200 2.788
C 0.425 0.747 -2.669
C 2.110 1.621 -1.196
H 0.762 0.069 2.666
C -0.204 0.135 -1.591
H -1.207 -1.451 3.825
H -1.104 -0.442 -1.746
H 2.070 1.966 -3.318
C 1.583 1.491 -2.478
H 3.010 2.198 -1.036
C -0.065 -0.408 2.171
H 0.007 0.640 -3.660
C -1.895 -1.577 1.771
C 1.486 1.014 -0.118
C 0.319 0.262 -0.302
C -0.327 -0.365 0.837
H 1.903 1.122 0.874
H -3.303 -2.404 0.843

Structure: Oc1ccc(-c2ccccc2)o1